# Enthalpies of isomers (calculated, gas phase, 298.15 K)

## C7H14O4S (±0.2 kcal/mol)

isomer	ΔH relative to the lowest isomer listed (kcal/mol)
CS(=O)(=O)[C@H]1CCC[C@H](CO)O1	0.0
CS(=O)(=O)[C@H]1CCC[C@@H](CO)O1	0.5

## C8H13ClO (±0.2 kcal/mol)

isomer	ΔH relative to the lowest isomer listed (kcal/mol)
CC(=O)[C@H]1CC[C@@H](CCl)C1	0.0
CC(=O)[C@H]1CC[C@H](CCl)C1	0.1

## C10H16N6O2S (±0.3 kcal/mol)

isomer	ΔH relative to the lowest isomer listed (kcal/mol)
C[C@]1(NC(=O)Nc2csnn2)CC[C@@H](NNC=O)C1	0.0
C[C@]1(NC(=O)Nc2csnn2)CC[C@H](NNC=O)C1	7.2

## C9H15NO2 (±0.2 kcal/mol)

isomer	ΔH relative to the lowest isomer listed (kcal/mol)
CO[C@]12CCC[C@@]1(C=O)CCN2	0.0
CO[C@]12CCC[C@]1(C=O)CCN2	11.3

## C5H7F2NO2 (±0.5 kcal/mol)

isomer	ΔH relative to the lowest isomer listed (kcal/mol)
NC(=O)C/C(O)=C/C(F)F	0.0
N#CCCC(O)(O)C(F)F	6.8
C=CN[C@H](C(=O)O)C(F)F	11.2
N#C[C@H](O)[C@@H](O)CC(F)F	16.4
O=C(CC(F)F)/N=C/CO	18.3
CC(=O)[C@H](CC(F)F)N=O	59.3
O/N=C(/CC(F)F)[C@H]1CO1	70.1
O=[N+]([O-])[C@H]1CC[C@@H]1C(F)F	80.0

## C10H16N6O5 (±0.3 kcal/mol)

isomer	ΔH relative to the lowest isomer listed (kcal/mol)
C=C(NO)/C(=N/O)Nc1nocc1N(CC)COC(N)=O	0.0
C=C(NO)/C(=N\O)Nc1nocc1N(CC)COC(N)=O	4.4

## C19H32N2 (±0.3 kcal/mol)

isomer	ΔH relative to the lowest isomer listed (kcal/mol)
CNc1ccc(CNCC[C@H]2CC[C@@H](C(C)(C)C)C2)cc1	0.0
CNc1ccc(CNCC[C@H]2CC[C@H](C(C)(C)C)C2)cc1	1.7

## C6H10ClNO (±0.19 kcal/mol)

isomer	ΔH relative to the lowest isomer listed (kcal/mol)
C=C[C@H](CCl)O/C=C\N	0.0
C=C[C@H](CCl)O/C=C/N	4.2